Reaction energies (computed, isolated molecules, 298.15 K, ±0.7 kcal/mol)

| reaction | type | ΔH (kcal/mol) | ΔG (kcal/mol) | log10 K |
| --- | --- | --- | --- | --- |
| CC (ethane) + CCc1cccc2cc(F)[nH]c12 = CC(C)c1cccc2cc(F)[nH]c12 + C (methane) | reverse of the exchange of groups with methane | -3.1 | -1.9 | 1.4 |
| CC(C)c1ccc(Cl)c2cc(F)[nH]c12 + Cl (hydrogen chloride) = CC(C)c1cccc2cc(F)[nH]c12 + ClCl (chlorine) | reverse of the chlorination of the aromatic ring | 30.1 | 29.6 | -21.7 |
| NCCNC(=O)OCCc1cccc([N+](=O)[O-])c1 + O (water) = NCCNC(=O)OCCc1ccccc1 + O[N+](=O)[O-] (nitric acid) | reverse of the nitration of the aromatic ring with nitric acid | 30.0 | 28.5 | -20.9 |
| CCc1ccccc1 (ethylbenzene) + COC(=O)NCCN = NCCNC(=O)OCCc1ccccc1 + C (methane) | reverse of the exchange of groups with methane | -5.8 | -2.5 | 1.8 |
| Cc1cnco1 + O=CO (formic acid) = O=C(O)c1cnco1 + C (methane) | reverse of the exchange of groups with methane | -4.5 | -2.4 | 1.7 |
| O=C(O)c1cnc([N+](=O)[O-])o1 + O (water) = O=C(O)c1cnco1 + O[N+](=O)[O-] (nitric acid) | reverse of the nitration of the aromatic ring with nitric acid | 17.1 | 15.9 | -11.7 |
| CNC(=O)c1ccc(C(F)F)cc1 + O (water) = O=C(O)c1ccc(C(F)F)cc1 + CN (methylamine) | reverse of the condensation of the acid with methylamine | 5.9 | 5.2 | -3.8 |
| COC(=O)c1ccc(C(F)F)cc1 + O (water) = O=C(O)c1ccc(C(F)F)cc1 + CO (methanol) | reverse of the esterification with methanol | 5.1 | 3.9 | -2.8 |
| COc1cc(Cl)cnc1-c1ccccc1 + Cl (hydrogen chloride) = COc1cccnc1-c1ccccc1 + ClCl (chlorine) | reverse of the chlorination of the aromatic ring | 28.8 | 28.3 | -20.7 |
| ClCOc1cccnc1-c1ccccc1 + Cl (hydrogen chloride) = COc1cccnc1-c1ccccc1 + ClCl (chlorine) | reverse of the chlorination of a saturated carbon | 30.5 | 29.9 | -21.9 |
| CC (ethane) + CCc1cc(SC)no1 = CSc1cc(C(C)C)on1 + C (methane) | reverse of the exchange of groups with methane | -4.3 | -3.1 | 2.3 |
| CC(C)c1cc(SCCl)no1 + Cl (hydrogen chloride) = CSc1cc(C(C)C)on1 + ClCl (chlorine) | reverse of the chlorination of a saturated carbon | 24.6 | 23.8 | -17.4 |
| C=CCC1CC1c1ccc(Cl)cc1 = C#CCC1CC1c1ccc(Cl)cc1 + [H][H] (hydrogen) | reverse of the hydrogenation of the C#C bond to C=C | 41.1 | 31.9 | -23.4 |
| C#CC (propyne) + CC1CC1c1ccc(Cl)cc1 = C#CCC1CC1c1ccc(Cl)cc1 + C (methane) | reverse of the exchange of groups with methane | -1.6 | -0.2 | 0.1 |
| CC (ethane) + OOCCS = CC(CS)OO + C (methane) | reverse of the exchange of groups with methane | -6.3 | -5.2 | 3.8 |
| CC(Cl)(CS)OO + Cl (hydrogen chloride) = CC(CS)OO + ClCl (chlorine) | reverse of the chlorination of a saturated carbon | 35.2 | 33.9 | -24.9 |
| COS(=O)(=O)OCCC(C)=NO + O (water) = COS(=O)(=O)OCCC(C)=O + NO (hydroxylamine) | reverse of the oxime formation | 8.4 | 6.5 | -4.8 |
| COS(=O)(=O)OCCC(C)(O)C#N = COS(=O)(=O)OCCC(C)=O + C#N (hydrogen cyanide) | reverse of the addition of hydrogen cyanide to the carbonyl group | 7.3 | -4.0 | 2.9 |
| CC (ethane) + NCCOC(=O)C(O)OC=O = CC(=O)OC(O)C(=O)OCCN + C (methane) | reverse of the exchange of groups with methane | -11.9 | -11.3 | 8.3 |
| CC(=O)OC(=O)C(=O)OCCN + [H][H] (hydrogen) = CC(=O)OC(O)C(=O)OCCN | reverse of the loss of hydrogen from the alcohol | -19.5 | -10.2 | 7.5 |
| Nc1ccc2nc(O)[nH]c2c1 + 2 O (water) = O=[N+]([O-])c1ccc2nc(O)[nH]c2c1 + 3 [H][H] (hydrogen) | reverse of the reduction of the nitro group with hydrogen | 106.5 | 103.4 | -75.8 |
| O=[N+]([O-])c1ccc2nc(O)[nH]c2c1[N+](=O)[O-] + O (water) = O=[N+]([O-])c1ccc2nc(O)[nH]c2c1 + O[N+](=O)[O-] (nitric acid) | reverse of the nitration of the aromatic ring with nitric acid | 20.4 | 18.6 | -13.7 |
| CC(=O)OP(=O)(O)O (acetyl phosphate) + Cc1ccc(C#N)cc1 = N#Cc1ccc(CC(=O)OP(=O)(O)O)cc1 + C (methane) | reverse of the exchange of groups with methane | -0.1 | 3.9 | -2.9 |
| C#N (hydrogen cyanide) + Cc1ccc(CC(=O)OP(=O)(O)O)cc1 = N#Cc1ccc(CC(=O)OP(=O)(O)O)cc1 + C (methane) | reverse of the exchange of groups with methane | -7.8 | -6.7 | 4.9 |